Conformers, calculated (isolated molecules, atoms numbered as in the SMILES, hydrogens last, machine-learned potential, ±0.004 eV)

CCO[C@@H]1CCCC[C@@H]2C[C@@H](O)[C@@]23S[C@@H]13:

conformer  shape                                                      ΔE (eV)
1          C1-C2-O3-C4 -179°; C2-O3-C4-C5 -110°; C10-C11-O12-H34 79°  0.000
2          C1-C2-O3-C4 80°; C2-O3-C4-C5 -136°; C10-C11-O12-H34 78°    0.012
3          C1-C2-O3-C4 170°; C2-O3-C4-C5 -172°; C10-C11-O12-H34 81°   0.032
4          C1-C2-O3-C4 177°; C2-O3-C4-C5 -76°; C10-C11-O12-H34 84°    0.065

CCO[C@@H]1CCCC[C@@H]2C[C@@H](O)[C@]23S[C@H]13:

conformer  shape                                                      ΔE (eV)
1          C1-C2-O3-C4 -170°; C2-O3-C4-C5 -65°; C10-C11-O12-H34 171°  0.000
2          C1-C2-O3-C4 175°; C2-O3-C4-C5 -83°; C10-C11-O12-H34 -72°   0.006
3          C1-C2-O3-C4 -171°; C2-O3-C4-C5 65°; C10-C11-O12-H34 170°   0.020
4          C1-C2-O3-C4 -85°; C2-O3-C4-C5 -85°; C10-C11-O12-H34 170°   0.029
5          C1-C2-O3-C4 177°; C2-O3-C4-C5 -85°; C10-C11-O12-H34 176°   0.031

CCO[C@@H]1CCCC[C@@H]2NCCC[C@@H]21:

conformer  shape                                                                                                      ΔE (eV)
1          C1-C2-O3-C4 179°; C2-O3-C4-C5 -71°; C8 on C9 equatorial; C4 on C14 axial; hydrogen bond N10-H···O3 2.29 Å  0.000
2          C1-C2-O3-C4 -174°; C2-O3-C4-C5 -68°                                                                        0.054
3          C1-C2-O3-C4 173°; C2-O3-C4-C5 -164°; C8 on C9 axial; C4 on C14 equatorial                                  0.061
4          C1-C2-O3-C4 72°; C2-O3-C4-C5 -103°; C8 on C9 equatorial; C4 on C14 axial                                   0.091

CCO[C@@H]1CCCC[C@@H]2NCCC[C@H]21:

conformer  shape                                                                           ΔE (eV)
1          C1-C2-O3-C4 -176°; C2-O3-C4-C5 -68°; C8 on C9 equatorial; C4 on C14 equatorial  0.000
2          C1-C2-O3-C4 -177°; C2-O3-C4-C5 -80°; C8 on C9 equatorial; C4 on C14 equatorial  0.056
3          C1-C2-O3-C4 -83°; C2-O3-C4-C5 -83°; C8 on C9 equatorial; C4 on C14 equatorial   0.062
4          C1-C2-O3-C4 -80°; C2-O3-C4-C5 -70°; C8 on C9 equatorial; C4 on C14 equatorial   0.071
5          C1-C2-O3-C4 -84°; C2-O3-C4-C5 -90°; C8 on C9 equatorial; C4 on C14 equatorial   0.094